Bond dissociation enthalpies (computed, isolated molecules, 298.15 K, ±0.5 kcal/mol):

**CC(C)(C)c1cccc(C(=O)OCCl)c1**

| bond | radicals formed | bond dissociation enthalpy (kcal/mol) |
| --- | --- | --- |
| C-H | CC(C)(C)c1cc[c]c(C(=O)OCCl)c1 + [H] | 114.1 |
| C-H | CC(C)(C)c1c[c]cc(C(=O)OCCl)c1 + [H] | 112.8 |
| C-H | CC(C)(C)c1[c]c(C(=O)OCCl)ccc1 + [H] | 112.4 |
| C-H | CC(C)(C)c1[c]ccc(C(=O)OCCl)c1 + [H] | 111.5 |
| C-C | CC(C)(C)c1c[c]ccc1 + O=[C]OCCl | 108.8 |
| C-H | [CH2]C(C)(C)c1cccc(C(=O)OCCl)c1 + [H] | 102.6 |
| C-C | C[C](C)C + O=C(OCCl)c1c[c]ccc1 | 99.2 |
| C-H | CC(C)(C)c1cccc(C(=O)O[CH]Cl)c1 + [H] | 98.1 |
| C-O | CC(C)(C)c1cccc([C]=O)c1 + [O]CCl | 96.8 |
| C-O | CC(C)(C)c1cccc(C([O])=O)c1 + [CH2]Cl | 85.9 |
| C-Cl | [CH2]OC(=O)c1cccc(C(C)(C)C)c1 + [Cl] | 82.2 |
| C-C | [CH3] + C[C](C)c1cccc(C(=O)OCCl)c1 | 76.1 |

**N=C=NCCc1ccccc1**

| bond | radicals formed | bond dissociation enthalpy (kcal/mol) |
| --- | --- | --- |
| C-H | N=C=NCCc1cc[c]cc1 + [H] | 113.0 |
| C-H | N=C=NCCc1[c]cccc1 + [H] | 113.0 |
| C-H | N=C=NCCc1c[c]ccc1 + [H] | 112.6 |
| C-C | [CH2]CN=C=N + [c]1ccccc1 | 105.3 |
| C-H | N=C=N[CH]Cc1ccccc1 + [H] | 93.1 |
| C-H | N=C=NC[CH]c1ccccc1 + [H] | 90.2 |
| N-H | [N]=C=NCCc1ccccc1 + [H] | 90.0 |
| C-N | [N]=C=N + [CH2]Cc1ccccc1 | 76.9 |
| C-C | [CH2]N=C=N + [CH2]c1ccccc1 | 72.4 |

**FC(F)(F)c1ccc(C(F)(F)F)nn1**

| bond | radicals formed | bond dissociation enthalpy (kcal/mol) |
| --- | --- | --- |
| C-F | [F] + F[C](F)c1ccc(C(F)(F)F)nn1 | 117.1 |
| C-H | FC(F)(F)c1[c]cc(C(F)(F)F)nn1 + [H] | 113.9 |
| C-C | F[C](F)F + FC(F)(F)c1cc[c]nn1 | 103.3 |

**O=S(=O)(c1cnccn1)C1Cc2ccncc21**

| bond | radicals formed | bond dissociation enthalpy (kcal/mol) |
| --- | --- | --- |
| C-H | O=S(=O)(c1cnccn1)C1Cc2[c]cncc21 + [H] | 113.5 |
| C-H | O=S(=O)(c1[c]nccn1)C1Cc2ccncc21 + [H] | 110.3 |
| C-H | O=S(=O)(c1cnc[c]n1)C1Cc2ccncc21 + [H] | 108.7 |
| C-H | O=S(=O)(c1cn[c]cn1)C1Cc2ccncc21 + [H] | 108.1 |
| C-H | O=S(=O)(c1cnccn1)C1Cc2ccn[c]c21 + [H] | 107.3 |
| C-H | O=S(=O)(c1cnccn1)C1Cc2c[c]ncc21 + [H] | 106.7 |
| C-H | O=S(=O)([C]1Cc2ccncc21)c1cnccn1 + [H] | 94.6 |
| C-H | O=S(=O)(c1cnccn1)C1[CH]c2ccncc21 + [H] | 94.3 |
| C-S | O=[S](=O)C1Cc2ccncc21 + [c]1cnccn1 | 75.1 |
| C-S | O=[S](=O)c1cnccn1 + [CH]1Cc2ccncc21 | 66.5 |

**O=C(CBr)c1cccc(Br)c1**

| bond | radicals formed | bond dissociation enthalpy (kcal/mol) |
| --- | --- | --- |
| C-H | O=C(CBr)c1cc[c]c(Br)c1 + [H] | 114.2 |
| C-H | O=C(CBr)c1[c]c(Br)ccc1 + [H] | 113.2 |
| C-H | O=C(CBr)c1c[c]cc(Br)c1 + [H] | 113.0 |
| C-H | O=C(CBr)c1[c]ccc(Br)c1 + [H] | 112.7 |
| C-C | O=[C]CBr + Brc1c[c]ccc1 | 96.6 |
| C-H | O=C([CH]Br)c1cccc(Br)c1 + [H] | 91.8 |
| C-Br | O=C(CBr)c1c[c]ccc1 + [Br] | 81.7 |
| C-C | O=[C]c1cccc(Br)c1 + [CH2]Br | 81.5 |
| C-Br | [CH2]C(=O)c1cccc(Br)c1 + [Br] | 62.3 |

**C=CC([SiH3])OC#N**

| bond | radicals formed | bond dissociation enthalpy (kcal/mol) |
| --- | --- | --- |
| C-H | [CH]=CC([SiH3])OC#N + [H] | 111.9 |
| C-H | C=[C]C([SiH3])OC#N + [H] | 109.5 |
| C-O | C=CC([O])[SiH3] + [C]#N | 99.0 |
| C-C | [CH]=C + N#CO[CH][SiH3] | 96.7 |
| Si-H | C=CC([SiH2])OC#N + [H] | 92.9 |
| C-H | C=C[C]([SiH3])OC#N + [H] | 81.3 |
| C-Si | C=C[CH]OC#N + [SiH3] | 68.1 |
| C-O | C=C[CH][SiH3] + N#C[O] | 46.9 |

**C=CCC=C(C1CC1)N(C)C**

| bond | radicals formed | bond dissociation enthalpy (kcal/mol) |
| --- | --- | --- |
| C-H | [CH]=CCC=C(C1CC1)N(C)C + [H] | 111.5 |
| C-H | C=CCC=C(C1[CH]C1)N(C)C + [H] | 109.0 |
| C-H | C=CC[C]=C(C1CC1)N(C)C + [H] | 108.5 |
| C-H | C=[C]CC=C(C1CC1)N(C)C + [H] | 107.4 |
| C-C | C=CCC=[C]N(C)C + [CH]1CC1 | 104.7 |
| C-H | C=CCC=C([C]1CC1)N(C)C + [H] | 97.7 |
| C-H | [CH2]N(C)C(=CCC=C)C1CC1 + [H] | 90.9 |
| C-N | C=CCC=[C]C1CC1 + C[N]C | 90.6 |
| C-C | [CH2]C=C + [CH]=C(C1CC1)N(C)C | 87.2 |
| C-C | [CH]=C + [CH2]C=C(C1CC1)N(C)C | 83.1 |
| C-H | C=C[CH]C=C(C1CC1)N(C)C + [H] | 74.9 |
| C-N | C=CCC=C([N]C)C1CC1 + [CH3] | 66.9 |

**O=[N+]([O-])c1ccnc(S)c1**

| bond | radicals formed | bond dissociation enthalpy (kcal/mol) |
| --- | --- | --- |
| C-H | O=[N+]([O-])c1[c]cnc(S)c1 + [H] | 117.2 |
| C-H | O=[N+]([O-])c1[c]c(S)ncc1 + [H] | 116.5 |
| C-H | O=[N+]([O-])c1c[c]nc(S)c1 + [H] | 108.9 |
| S-H | O=[N+]([O-])c1ccnc([S])c1 + [H] | 87.4 |
| C-S | O=[N+]([O-])c1c[c]ncc1 + [SH] | 85.6 |
| C-N | O=[N+][O-] + Sc1c[c]ccn1 | 70.2 |